Vibrations (calculated, isolated molecules, harmonic)

C=C[C@H](C[C@@H](C=C)[C@@H]1CO1)c1ccc(N)cc1, C15H19NO:

Vibrational wavenumbers, cm⁻¹: 30, 35, 48, 66, 68, 78, 100, 127, 158, 204, 215, 244, 263, 275, 316, 353, 370, 410, 415, 416, 428, 465, 521, 545, 572, 649, 652, 662, 694, 741, 771, 826, 830, 844, 849, 861, 932, 933, 937, 941, 950, 962, 972, 976, 1015, 1020, 1033, 1045, 1084, 1090, 1110, 1118, 1142, 1151, 1157, 1178, 1179, 1201, 1226, 1228, 1268, 1289, 1296, 1301, 1304, 1323, 1324, 1344, 1355, 1377, 1384, 1452, 1459, 1464, 1474, 1490, 1533, 1557, 1633, 1656, 1673, 1689, 1691, 3020, 3047, 3061, 3077, 3108, 3112, 3131, 3135, 3144, 3144, 3161, 3168, 3178, 3192, 3207, 3233, 3235, 3561, 3662
Zero-point energy: 805.1 kJ/mol
Entropy at 298.15 K (vibrations below 60 cm^-1 counted as 60): 560.0 J/(mol K)
Rotational constants (GHz): 0.543, 0.326, 0.278

C#C[C@H]1C[C@H]2CCC[C@@H]1C2, C10H14:

Vibrational wavenumbers, cm⁻¹: 101, 139, 235, 267, 328, 347, 410, 421, 499, 518, 535, 637, 640, 718, 719, 785, 811, 832, 880, 899, 908, 966, 968, 1001, 1025, 1032, 1066, 1087, 1097, 1124, 1138, 1178, 1182, 1223, 1260, 1284, 1298, 1306, 1331, 1333, 1354, 1360, 1371, 1382, 1392, 1400, 1486, 1490, 1500, 1504, 1520, 2166, 3022, 3027, 3034, 3044, 3044, 3061, 3067, 3071, 3076, 3081, 3088, 3092, 3112, 3463
Zero-point energy: 566.6 kJ/mol
Entropy at 298.15 K (vibrations below 60 cm^-1 counted as 60): 372.9 J/(mol K)
Rotational constants (GHz): 2.147, 1.237, 1.131

C#C[C@H]1C[C@@H]2CCC[C@H]1C2, C10H14:

Vibrational wavenumbers, cm⁻¹: 84, 142, 228, 260, 320, 342, 385, 429, 502, 526, 556, 638, 642, 716, 724, 810, 826, 856, 876, 896, 909, 930, 966, 997, 1037, 1038, 1069, 1073, 1086, 1123, 1135, 1174, 1187, 1213, 1256, 1276, 1298, 1302, 1318, 1332, 1357, 1365, 1372, 1376, 1393, 1399, 1487, 1490, 1498, 1503, 1517, 2167, 3024, 3025, 3033, 3040, 3052, 3060, 3068, 3070, 3075, 3084, 3086, 3093, 3113, 3464
Zero-point energy: 566.3 kJ/mol
Entropy at 298.15 K (vibrations below 60 cm^-1 counted as 60): 375.3 J/(mol K)
Rotational constants (GHz): 2.655, 1.055, 0.962

O=[N+]([O-])[C@]1(OC(F)(F)F)CCCCN1/C=N/O, C7H10F3N3O4:

Vibrational wavenumbers, cm⁻¹: 38, 51, 74, 81, 111, 111, 168, 172, 192, 237, 267, 295, 306, 309, 326, 353, 373, 410, 440, 461, 487, 507, 546, 568, 628, 653, 680, 710, 772, 821, 841, 858, 881, 919, 941, 955, 976, 995, 1018, 1099, 1122, 1148, 1161, 1204, 1219, 1221, 1256, 1285, 1294, 1306, 1325, 1344, 1348, 1372, 1387, 1402, 1413, 1424, 1459, 1478, 1493, 1507, 1521, 1621, 1698, 3004, 3047, 3068, 3072, 3101, 3121, 3142, 3142, 3218, 3854
Zero-point energy: 516.8 kJ/mol
Entropy at 298.15 K (vibrations below 60 cm^-1 counted as 60): 524.3 J/(mol K)
Rotational constants (GHz): 0.604, 0.412, 0.325

COC(=O)c1cc(NC(=O)N[C@H]2CC[C@H]3CS[C@H](C)[C@H]32)ns1, C14H19N3O3S2:

Vibrational wavenumbers, cm⁻¹: 14, 21, 40, 50, 61, 68, 90, 101, 111, 141, 151, 155, 206, 217, 235, 249, 261, 293, 301, 305, 326, 346, 360, 377, 420, 454, 467, 482, 493, 534, 564, 589, 623, 674, 687, 689, 714, 740, 771, 774, 779, 782, 817, 828, 852, 875, 882, 889, 921, 946, 961, 984, 995, 1010, 1029, 1044, 1056, 1067, 1084, 1098, 1112, 1120, 1127, 1186, 1191, 1203, 1205, 1214, 1221, 1225, 1242, 1252, 1285, 1310, 1315, 1317, 1318, 1333, 1346, 1355, 1369, 1381, 1414, 1416, 1467, 1480, 1487, 1493, 1497, 1501, 1503, 1505, 1508, 1525, 1559, 1606, 1760, 1775, 3033, 3034, 3044, 3048, 3060, 3068, 3070, 3079, 3104, 3106, 3107, 3120, 3123, 3130, 3151, 3185, 3284, 3536, 3624
Zero-point energy: 867.8 kJ/mol
Entropy at 298.15 K (vibrations below 60 cm^-1 counted as 60): 641.2 J/(mol K)
Rotational constants (GHz): 0.600, 0.089, 0.082